Bond lengths and angles (computed, isolated molecules, atoms numbered as in the SMILES, hydrogens last)

Cc1ccc2c(C3CC3)c[nH]c2c1:

bond: length (Å)
C1-C2: 1.504
C2:C3: 1.412
C3:C4: 1.381
C4:C5: 1.401
C5:C6: 1.438
C6-C7: 1.476
C7-C8: 1.502
C8-C9: 1.503
C6:C10: 1.368
C10:N11: 1.380
N11:C12: 1.373
C12:C13: 1.397
C13:C2: 1.385
C12:C5: 1.408
C9-C7: 1.509

angle: value (degrees)
C1-C2-C3: 119.5
C1-C2-C13: 120.8
C3-C2-C13: 119.8
C2-C3-C4: 122.0
C3-C4-C5: 118.9
C4-C5-C6: 133.8
C4-C5-C12: 118.8
C6-C5-C12: 107.5
C5-C6-C7: 126.2
C5-C6-C10: 106.2
C7-C6-C10: 127.6
C6-C7-C8: 120.0
C6-C7-C9: 119.4
C8-C7-C9: 59.9

O=C[C@@H](O)/C=C/c1cccs1:

bond: length (Å)
O1=C2: 1.207
C2-C3: 1.516
C3-O4: 1.401
C3-C5: 1.498
C5=C6: 1.338
C6-C7: 1.451
C7:C8: 1.373
C8:C9: 1.419
C9:C10: 1.365
C10:S11: 1.712
S11:C7: 1.724

angle: value (degrees)
O1-C2-C3: 121.7
C2-C3-O4: 110.0
C2-C3-C5: 109.5
O4-C3-C5: 111.5
C3-C5-C6: 123.0
C5-C6-C7: 126.2
C6-C7-C8: 126.3
C6-C7-S11: 123.1
C8-C7-S11: 110.6
C7-C8-C9: 113.2
C8-C9-C10: 112.2
C9-C10-S11: 111.9
C10-S11-C7: 92.1

CCc1nccc(C2CCC2)n1:

bond: length (Å)
C1-C2: 1.528
C2-C3: 1.498
C3:N4: 1.339
N4:C5: 1.333
C5:C6: 1.385
C6:C7: 1.391
C7-C8: 1.492
C8-C9: 1.550
C9-C10: 1.543
C10-C11: 1.543
C7:N12: 1.338
N12:C3: 1.336
C11-C8: 1.550

angle: value (degrees)
C1-C2-C3: 110.5
C2-C3-N4: 117.0
C2-C3-N12: 117.0
N4-C3-N12: 125.9
C3-N4-C5: 116.0
N4-C5-C6: 122.6
C5-C6-C7: 117.2
C6-C7-C8: 122.4
C6-C7-N12: 120.7
C8-C7-N12: 116.9
C7-C8-C9: 118.3
C7-C8-C11: 118.2
C9-C8-C11: 87.4
C8-C9-C10: 88.4